Bonds broken and formed (calculated, gas phase, 298.15 K, bond dissociation enthalpies in kcal/mol, ±0.5 kcal/mol)

NCC(N)CCO + water (O) → NCC(N)O + ethanol (CCO): ΔH 5.9 kcal/mol
  broken: C-C in NCC(N)CCO 84.1, O-H in water (O) 118.6
  formed: C-O in NCC(N)O 94.9, C-H in ethanol (CCO) 101.9

NCC(N)CCl + ammonia (N) → NCCl + NCCN: ΔH 9.1 kcal/mol
  broken: C-C in NCC(N)CCl 81.7, N-H in ammonia (N) 107.2
  formed: C-N in NCCl 89.0, C-H in NCCN 90.8

NCCC(N)CCc1ccccc1 + chloromethane (CCl) → methane (C) + NCCC(N)CCc1cccc(Cl)c1: ΔH -5.9 kcal/mol
  broken: H-C in NCCC(N)CCc1ccccc1 112.3, C-Cl in chloromethane (CCl) 83.6
  formed: H-C in methane (C) 104.7, C-Cl in NCCC(N)CCc1cccc(Cl)c1 97.1

NCCC(N)CN + hydrogen bromide (Br) → NCC(N)Br + ethylamine (CCN): ΔH -2.0 kcal/mol
  broken: C-C in NCCC(N)CN 82.3, Br-H in hydrogen bromide (Br) 87.2
  formed: C-Br in NCC(N)Br 69.8, C-H in ethylamine (CCN) 101.7

NCCC(N)CS + hydrogen bromide (Br) → NC(CS)CBr + methylamine (CN): ΔH 4.6 kcal/mol
  broken: C-C in NCCC(N)CS 82.2, Br-H in hydrogen bromide (Br) 87.2
  formed: C-Br in NC(CS)CBr 72.1, C-H in methylamine (CN) 92.7

NCCC(N)Cc1ccccc1 + water (O) → ethanolamine (NCCO) + NCCc1ccccc1: ΔH 12.6 kcal/mol
  broken: C-C in NCCC(N)Cc1ccccc1 82.7, O-H in water (O) 118.6
  formed: C-O in ethanolamine (NCCO) 96.7, C-H in NCCc1ccccc1 92.0

C#CCC(O)CC + chloromethane (CCl) → ethylacetylene (C#CCC) + CCC(O)Cl: ΔH -3.0 kcal/mol
  broken: C-C in C#CCC(O)CC 77.4, C-Cl in chloromethane (CCl) 83.6
  formed: C-C in ethylacetylene (C#CCC) 78.9, C-Cl in CCC(O)Cl 85.1